Bond dissociation enthalpies (computed, gas phase, 298.15 K, ±0.5 kcal/mol):

BrCC#CCC1CC1:

bond,radicals formed,bond dissociation enthalpy (kcal/mol)
C-Br,[Br] + [CH2]C#CCC1CC1,57.2
C-C,[CH2]Br + [C]#CCC1CC1,122.1
C-C,[C]#CCBr + [CH2]C1CC1,123.3
C-C,[CH2]C#CCBr + [CH]1CC1,87.2
C-H,Br[CH]C#CCC1CC1 + [H],88.0
C-H,BrCC#C[CH]C1CC1 + [H],85.5
C-H,BrCC#CC[C]1CC1 + [H],106.9
C-H,BrCC#CCC1[CH]C1 + [H],108.9

C#CCC#CCBr:

bond,radicals formed,bond dissociation enthalpy (kcal/mol)
C-C,[C]#C + [CH2]C#CCBr,110.2
C-C,C#C[CH2] + [C]#CCBr,111.6
C-C,[C]#CCC#C + [CH2]Br,122.2
C-Br,C#CCC#C[CH2] + [Br],57.0
C-H,[C]#CCC#CCBr + [H],133.7
C-H,C#C[CH]C#CCBr + [H],80.3
C-H,C#CCC#C[CH]Br + [H],88.4

C#CCC#CCC(=O)O:

bond,radicals formed,bond dissociation enthalpy (kcal/mol)
C-C,[C]#C + [CH2]C#CCC(=O)O,111.1
C-C,C#C[CH2] + [C]#CCC(=O)O,111.4
C-C,[C]#CCC#C + [CH2]C(=O)O,118.9
C-C,C#CCC#C[CH2] + O=[C]O,79.2
C-O,C#CCC#CC[C]=O + [OH],109.0
C-H,[C]#CCC#CCC(=O)O + [H],133.6
C-H,C#C[CH]C#CCC(=O)O + [H],80.7
C-H,C#CCC#C[CH]C(=O)O + [H],85.5
O-H,C#CCC#CCC([O])=O + [H],109.5

C#CCC#CCC1CC1:

bond,radicals formed,bond dissociation enthalpy (kcal/mol)
C-C,[C]#C + [CH2]C#CCC1CC1,110.7
C-C,C#C[CH2] + [C]#CCC1CC1,110.5
C-C,[C]#CCC#C + [CH2]C1CC1,122.4
C-C,C#CCC#C[CH2] + [CH]1CC1,87.6
C-H,[C]#CCC#CCC1CC1 + [H],133.4
C-H,C#C[CH]C#CCC1CC1 + [H],80.3
C-H,C#CCC#C[CH]C1CC1 + [H],86.3
C-H,C#CCC#CC[C]1CC1 + [H],106.8
C-H,C#CCC#CCC1[CH]C1 + [H],108.9

C#CCC#CCC=O:

bond,radicals formed,bond dissociation enthalpy (kcal/mol)
C-C,[C]#C + [CH2]C#CCC=O,110.9
C-C,C#C[CH2] + [C]#CCC=O,111.1
C-C,[C]#CCC#C + [CH2]C=O,116.8
C-C,C#CCC#C[CH2] + [CH]=O,71.1
C-H,[C]#CCC#CCC=O + [H],133.6
C-H,C#C[CH]C#CCC=O + [H],80.7
C-H,C#CCC#C[CH]C=O + [H],82.6
C-H,C#CCC#CC[C]=O + [H],90.1

C#CCC#CCS:

bond,radicals formed,bond dissociation enthalpy (kcal/mol)
C-C,[C]#C + [CH2]C#CCS,110.4
C-C,C#C[CH2] + [C]#CCS,110.8
C-C,[C]#CCC#C + [CH2]S,116.9
C-S,C#CCC#C[CH2] + [SH],61.7
C-H,[C]#CCC#CCS + [H],133.6
C-H,C#C[CH]C#CCS + [H],80.2
C-H,C#CCC#C[CH]S + [H],83.6
S-H,C#CCC#CC[S] + [H],87.6

C=CCC#CCC:

bond,radicals formed,bond dissociation enthalpy (kcal/mol)
C-C,[CH]=C + [CH2]C#CCC,88.9
C-C,[CH2]C=C + [C]#CCC,109.4
C-C,[C]#CCC=C + [CH2]C,124.1
C-C,[CH2]C#CCC=C + [CH3],78.5
C-H,[CH]=CCC#CCC + [H],112.1
C-H,C=[C]CC#CCC + [H],109.0
C-H,C=C[CH]C#CCC + [H],78.4
C-H,C=CCC#C[CH]C + [H],88.5
C-H,[CH2]CC#CCC=C + [H],102.3

C=CCC#CCC(C)=O:

bond,radicals formed,bond dissociation enthalpy (kcal/mol)
C-C,[CH]=C + [CH2]C#CCC(C)=O,89.1
C-C,[CH2]C=C + [C]#CCC(C)=O,110.4
C-C,[C]#CCC=C + [CH2]C(C)=O,118.2
C-C,[CH2]C#CCC=C + C[C]=O,71.5
C-C,C=CCC#CC[C]=O + [CH3],85.2
C-H,[CH]=CCC#CCC(C)=O + [H],111.9
C-H,C=[C]CC#CCC(C)=O + [H],109.1
C-H,C=C[CH]C#CCC(C)=O + [H],78.6
C-H,C=CCC#C[CH]C(C)=O + [H],82.8
C-H,[CH2]C(=O)CC#CCC=C + [H],95.9